**Calculated geometry (gas phase, Å, at the energy minimum)**

9
C3H2BrClN2
C 0.519 -0.821 0.197
Cl -1.082 -1.181 2.442
H 1.154 -1.680 0.299
N -1.120 0.712 0.612
C -0.538 -0.400 1.026
Br 1.641 0.347 -2.263
N -0.436 1.028 -0.506
C 0.542 0.143 -0.781
H -0.680 1.852 -1.025

Structure: Clc1cc(Br)[nH]n1

16
C6H7ClN2
N -0.894 -0.403 -0.849
H 0.301 2.964 1.000
C 0.529 -1.998 -1.506
H 2.161 -1.454 -0.142
H -0.810 2.209 -0.243
H -1.721 0.662 1.473
H -0.624 1.394 2.742
H -1.402 -1.735 -2.319
C 0.233 -0.298 -0.149
Cl 1.028 -3.339 -2.430
N -0.690 -1.451 -1.672
C -0.793 1.162 1.702
C 0.399 0.746 0.877
C 1.172 -1.285 -0.525
H 1.357 0.733 1.374
C -0.244 2.094 0.668

Structure: Clc1cc(C2CC2)n[nH]1

9
C3H2Cl2N2
Cl -1.279 -1.571 -2.081
C -0.539 -0.746 -0.784
N 0.247 -0.414 1.131
N -0.352 -1.355 0.374
C -0.072 0.582 -0.801
H -0.098 1.295 -1.602
H 0.500 -0.620 2.080
C 0.427 0.745 0.468
Cl 1.165 2.083 1.214

Structure: Clc1cc(Cl)[nH]n1

13
C4H3F3N2S
F -2.830 -0.579 0.625
H 0.734 -1.778 -0.034
F -1.876 0.105 2.424
C -1.677 -0.582 1.301
F -1.418 -1.851 1.638
S 2.739 0.185 -1.642
N -0.509 1.276 0.229
H 2.187 -0.007 -2.847
C -0.553 -0.027 0.491
H 0.859 2.326 -0.841
C 0.517 -0.728 -0.086
C 1.240 0.247 -0.743
N 0.586 1.415 -0.516

Structure: FC(F)(F)c1cc(S)[nH]n1